Acidities, calculated (gas phase, 298.15 K, ±0.6 kcal/mol):

C=Cc1cc(C=O)cc(OC(C)=O)c1:

ion formed	atom	deprotonation enthalpy (kcal/mol)
C=Cc1cc(C=O)cc(OC([CH2-])=O)c1	C	354.6

C=Cc1cc(CO)cc(C(=O)OC)c1:

ion formed	atom	deprotonation enthalpy (kcal/mol)
C=Cc1cc(C[O-])cc(C(=O)OC)c1	O	363.1

C=Cc1cc(Cc2ccccc2)cc(C(=O)O)c1:

ion formed	atom	deprotonation enthalpy (kcal/mol)
C=Cc1cc(Cc2ccccc2)cc(C(=O)[O-])c1	O	337.8

C=Cc1cc(O)cc(C=O)c1:

ion formed	atom	deprotonation enthalpy (kcal/mol)
C=Cc1cc([O-])cc(C=O)c1	O	338.1

C=Cc1cc(O)cc(S)c1:

ion formed	atom	deprotonation enthalpy (kcal/mol)
C=Cc1cc(O)cc([S-])c1	S	335.8
C=Cc1cc([O-])cc(S)c1	O	342.0

C=Cc1cc(O)cc(SC)c1:

ion formed	atom	deprotonation enthalpy (kcal/mol)
C=Cc1cc([O-])cc(SC)c1	O	343.5

CC(=O)Nc1cc(Br)cc(C(C)(C)C)c1:

ion formed	atom	deprotonation enthalpy (kcal/mol)
CC(=O)[N-]c1cc(Br)cc(C(C)(C)C)c1	N	342.6
[CH2-]C(=O)Nc1cc(Br)cc(C(C)(C)C)c1	C	362.3

CC(=O)Nc1cc(C#N)cc(C(N)=O)c1:

ion formed	atom	deprotonation enthalpy (kcal/mol)
CC(=O)[N-]c1cc(C#N)cc(C(N)=O)c1	N	331.6
CC(=O)Nc1cc(C#N)cc(C([NH-])=O)c1	N	342.2
[CH2-]C(=O)Nc1cc(C#N)cc(C(N)=O)c1	C	355.9

CC(=O)Nc1cc(C(=O)O)cc(S(C)(=O)=O)c1:

ion formed	atom	deprotonation enthalpy (kcal/mol)
CC(=O)Nc1cc(C(=O)[O-])cc(S(C)(=O)=O)c1	O	328.6
CC(=O)[N-]c1cc(C(=O)O)cc(S(C)(=O)=O)c1	N	333.8
[CH2-]C(=O)Nc1cc(C(=O)O)cc(S(C)(=O)=O)c1	C	354.6
[CH2-]S(=O)(=O)c1cc(NC(C)=O)cc(C(=O)O)c1	C	357.5

CC(=O)Nc1cc(C(C)(C)C)cc(C(C)(C)C)c1:

ion formed	atom	deprotonation enthalpy (kcal/mol)
CC(=O)[N-]c1cc(C(C)(C)C)cc(C(C)(C)C)c1	N	348.3
[CH2-]C(=O)Nc1cc(C(C)(C)C)cc(C(C)(C)C)c1	C	367.2